Computed reaction enthalpies from bond strengths (isolated molecules, 298.15 K, bond dissociation enthalpies in kJ/mol, from a machine-learned potential, ±2 kJ/mol):

O=CC=Cc1cccs1 + ClCl → O=CCl + ClC=Cc1cccs1; broken C-C in O=CC=Cc1cccs1 414.8, Cl-Cl in ClCl 242.0; formed C-Cl in O=CCl 347.1, C-Cl in ClC=Cc1cccs1 399.6; ΔH 656.8 - 746.7 = -89.9 kJ/mol